Conformers, computed (isolated molecules, atoms numbered as in the SMILES, hydrogens last, from a machine-learned potential, ±0.1 kcal/mol):

**CN(c1nnon1)c1ccc(C(=O)[C@H]2CCOC2)c2c1CCSC2**

| conformer | shape | energy above the lowest (kcal/mol) |
| --- | --- | --- |
| 1 | C1-N2-C3-N4 171°; C1-N2-C8-C9 -54°; C10-C11-C12-O13 124°; C11-C12-C14-C15 -176° | 0.00 |
| 2 | C1-N2-C3-N4 179°; C1-N2-C8-C9 -97°; C10-C11-C12-O13 -148°; C11-C12-C14-C15 149° | 0.39 |
| 3 | C1-N2-C3-N4 -20°; C1-N2-C8-C9 -36°; C10-C11-C12-O13 -141°; C11-C12-C14-C15 58° | 0.58 |
| 4 | C1-N2-C3-N4 178°; C1-N2-C8-C9 -94°; C10-C11-C12-O13 -136°; C11-C12-C14-C15 81° | 0.93 |
| 5 | C1-N2-C3-N4 -169°; C1-N2-C8-C9 51°; C10-C11-C12-O13 -135°; C11-C12-C14-C15 84° | 0.98 |

**C=C(/C=C/CCO)COC**

| conformer | shape | energy above the lowest (kcal/mol) |
| --- | --- | --- |
| 1 | C1-C2-C3-C4 180°; C3-C4-C5-C6 121°; C4-C5-C6-O7 63°; C5-C6-O7-H19 -177°; C1-C2-C8-O9 0° | 0.00 |
| 2 | C1-C2-C3-C4 178°; C3-C4-C5-C6 -115°; C4-C5-C6-O7 -175°; C5-C6-O7-H19 -64°; C1-C2-C8-O9 -121° | 0.03 |
| 3 | C1-C2-C3-C4 -180°; C3-C4-C5-C6 -118°; C4-C5-C6-O7 -63°; C5-C6-O7-H19 175°; C1-C2-C8-O9 -120° | 0.16 |
| 4 | C1-C2-C3-C4 -179°; C3-C4-C5-C6 124°; C4-C5-C6-O7 65°; C5-C6-O7-H19 -173°; C1-C2-C8-O9 -121° | 0.19 |
| 5 | C1-C2-C3-C4 179°; C3-C4-C5-C6 -116°; C4-C5-C6-O7 -175°; C5-C6-O7-H19 -65°; C1-C2-C8-O9 116° | 0.80 |